## Enthalpies of isomers (computed, isolated molecules, 298.15 K)

### C11H14OSi (±2 kJ/mol)

isomer: relative enthalpy (kJ/mol)
- COc1ccc([C@@H]2C=C([SiH3])C2)cc1: 16
- COc1ccc(C2=C[C@@H]([SiH3])C2)cc1: 0

### C16H22BrN3O2S (±4 kJ/mol)

- C[C@@H]1N[C@@H]2CCC[C@@H]2SC[C@@H]1NCc1ccc([N+](=O)[O-])cc1Br: 200
- CN(CS[C@@]1(C(=O)O)CNCC[C@@H]2CC[C@H]21)c1ccc(Br)cn1: 0

### C14H20ClN5O3 (±1.4 kJ/mol)

- O=C(NC1CCCCC1)[C@H]1CC[C@@H](C(=O)Nc2nnon2)[C@@H]1Cl: 0
- O=C(NC1CCCCC1)[C@H]1CC[C@@H](C(=O)Nc2nnon2)[C@H]1Cl: 14
- O=C(Nc1nnon1)[C@@H]1CC[C@@H](C(=O)NC2CCCCC2)[C@H]1Cl: 1
- O=C(Nc1nnon1)[C@@H]1CC[C@@H](C(=O)NC2CCCCC2)[C@@H]1Cl: 4

### C9H9NO (±0.9 kJ/mol)

- O/C=C/C=C/c1ccncc1: 0
- O/C=C\C=C\c1ccncc1: 2
- O/C=C\C=C/c1ccncc1: 11
- O/C=C/C=C\c1ccncc1: 13

### C12H15NO (±1 kJ/mol)

- NCC(=O)/C=C/CCc1ccccc1: 0
- NCC(=O)/C=C\CCc1ccccc1: 2

### C12H14O5 (±1.1 kJ/mol)

- O=C(Oc1ccco1)[C@@H]1CCO[C@@H]2CCO[C@@H]21: 0
- O=C(Oc1ccco1)[C@@H]1CCO[C@@H]2CCO[C@H]21: 19
- O=C(Oc1ccco1)[C@@H]1CCO[C@H]2CCO[C@@H]21: 24
- O=C(Oc1ccco1)[C@@H]1CCO[C@H]2CCO[C@H]21: 2

### C11H16ClN7O2Si (±1.3 kJ/mol)

- CCOC[Si@@](C)(c1nnn[nH]1)[C@@H](Cl)C(=O)Nc1ccnnc1: 3
- CCOC[Si@@](C)(c1nnn[nH]1)[C@H](Cl)C(=O)Nc1ccnnc1: 0

### C13H25BrNPS (±1.1 kJ/mol)

- CP(C)[C@@H]1[C@@H](S)N[C@@H]2[C@H](Br)CC[C@@]21C(C)(C)C: 3
- CP(C)[C@@H]1[C@@H](S)N[C@@H]2[C@@H](Br)CC[C@@]21C(C)(C)C: 0
- CP(C)[C@@H]1[C@@H](S)N[C@@H]2[C@H](Br)CC[C@]21C(C)(C)C: 123
- CP(C)[C@@H]1[C@@H](S)N[C@H]2[C@@H](Br)CC[C@]21C(C)(C)C: 26